## Reaction energies, calculated (isolated molecules, 298.15 K, ±3 kJ/mol)

reaction: ΔH (kJ/mol), Gibbs energy of reaction (kJ/mol)
CS(=O)(=O)COC(=O)C(O)C=O + C → CC(=O)OCS(C)(=O)=O + O=CCO: 5.9, -6.9
CS(=O)(=O)COC(=O)C(O)C=O + O → CS(=O)(=O)CO + O=CC(O)C(=O)O: -6.2, -12.6
CS(=O)(=O)COC(=O)C(O)C=O + OO → CS(=O)(=O)COC(=O)C(O)C(=O)O + O: -366.4, -357.5
CS(=O)(=O)COC(=O)C(O)C=O + CN → CN=CC(O)C(=O)OCS(C)(=O)=O + O: -29.5, -22.7
CSc1coc(Cc2ccccc2)n1 + OO → CS(=O)c1coc(Cc2ccccc2)n1 + O: -206.2, -198.7
CSc1coc(Cc2ccccc2)n1 + ClCl → CSc1coc(C(Cl)c2ccccc2)n1 + Cl: -104.4, -100.1
CSc1coc(Cc2ccccc2)n1 + ClCl → ClCSc1coc(Cc2ccccc2)n1 + Cl: -114.5, -109.9
CSc1coc(Cc2ccccc2)n1 + O[N+](=O)[O-] → CSc1coc(Cc2ccc([N+](=O)[O-])cc2)n1 + O: -127.1, -120.2
CC(=O)N1CCC(C(C)C)CC1=O + ClCl → CC(=O)N1CCC(C(C)CCl)CC1=O + Cl: -120.0, -116.1
CC(=O)N1CCC(C(C)C)CC1=O + ClCl → CC(=O)N1CC(Cl)C(C(C)C)CC1=O + Cl: -123.4, -120.5
CC(=O)N1CCC(C(C)C)CC1=O + C → CC + CC(C)C1CCN(C=O)C(=O)C1: 25.3, 20.8